Geometry (computed, gas phase, Å, at the energy minimum):

55
C18H31N3O2S
C -4.4086 -0.5818 0.9507
H 1.8032 1.7913 1.0005
C 2.7361 1.2619 0.8110
H -0.8801 4.3610 1.8414
H -4.1795 0.9992 -1.5738
H -3.1394 0.7755 -2.9707
C -1.6764 3.6344 1.9772
C -2.9223 -0.8498 0.7306
H -0.1494 0.2780 1.5503
H -1.7294 3.3517 3.0334
H -3.5108 -0.5957 -1.9330
H 3.5557 -2.2128 -1.6976
H -1.9454 1.8921 -1.1038
H 0.5996 -2.0321 -1.0903
C 0.2438 0.4154 -0.6062
H -2.4134 1.1771 2.3354
H 3.5581 1.9660 0.9486
C 1.5985 -0.2512 -0.7918
N 0.6529 -4.7249 1.6254
H 4.3151 -0.8083 -0.0908
C 2.7952 0.6751 -0.6078
H -2.6304 4.0876 1.6903
C -0.7758 0.2406 -1.7294
C -2.0195 0.3463 0.3801
H 2.7530 1.4156 -2.6511
C 4.1655 0.0218 -0.7786
H 2.3139 -3.4750 -1.6389
H 0.3799 1.4872 -0.4729
H -0.4918 0.7511 -2.6513
H -4.5724 0.0861 1.7960
C 2.4173 -3.6346 0.9157
H -3.3452 1.9327 1.0280
C -0.5478 -0.0908 0.6041
H 4.9330 0.7683 -0.5703
O -1.3783 2.5219 1.1680
H -0.9071 -0.8202 -1.9638
H -4.9212 -1.5167 1.1752
H -2.5223 -1.2913 1.6478
H -4.8898 -0.1431 0.0806
C -2.3641 1.5156 1.2905
H 1.8012 2.4010 -1.5373
C 2.7117 1.8134 -1.6364
C 1.5789 -1.5726 -1.0387
S 2.8499 -4.0719 2.5116
N 1.2183 -4.0524 0.5945
H 3.5590 2.4870 -1.5007
C -3.2964 0.4732 -1.9344
H 4.3215 -0.3229 -1.8006
O 3.2337 -2.9580 0.1381
H -2.7923 -1.6135 -0.0403
C -2.0574 0.8044 -1.1173
H 2.8369 0.4706 1.5551
N 1.3458 -4.8332 2.6889
C 2.6847 -2.5682 -1.1670
H -0.4958 -1.1820 0.6259
SMILES: CC[C@@]1(COC)C[C@@H](/C(=C/COc2nnns2)C(C)(C)C)C[C@H]1C